## Calculated conformers (gas phase, atoms numbered as in the SMILES, hydrogens last, ±0.1 kcal/mol)

### COC(=O)c1cc(Br)c(Cl)cc1/C(N)=N\O

conformer,shape,ΔE (kcal/mol)
1,C1-O2-C3-O4 7°; O2-C3-C5-C6 -146°; C11-C12-C13-N14 51°; C12-C13-N14-H22 176°; C13-N15-O16-H24 176°,0.00
2,C1-O2-C3-O4 0°; O2-C3-C5-C6 -23°; C11-C12-C13-N14 -90°; C12-C13-N14-H22 -177°; C13-N15-O16-H24 179°,0.06

### C#CCC(=O)Cc1ccc(Cl)cc1

conformer,shape,ΔE (kcal/mol)
1,C2-C3-C4-O5 137°; C3-C4-C6-C7 -63°; C4-C6-C7-C8 108°,0.00
2,C2-C3-C4-O5 144°; C3-C4-C6-C7 98°; C4-C6-C7-C8 -126°,1.21
3,C2-C3-C4-O5 124°; C3-C4-C6-C7 145°; C4-C6-C7-C8 -100°,1.62

### O=C(Cc1ccccc1)NCF

conformer,shape,ΔE (kcal/mol)
1,O1-C2-C3-C4 -159°; C2-C3-C4-C5 82°; O1-C2-N10-C11 7°; C2-N10-C11-F12 91°,0.00
2,O1-C2-C3-C4 106°; C2-C3-C4-C5 140°; O1-C2-N10-C11 172°; C2-N10-C11-F12 -78°,1.65
3,O1-C2-C3-C4 103°; C2-C3-C4-C5 133°; O1-C2-N10-C11 -165°; C2-N10-C11-F12 84°,3.07
4,O1-C2-C3-C4 6°; C2-C3-C4-C5 90°; O1-C2-N10-C11 -168°; C2-N10-C11-F12 74°,3.40
5,O1-C2-C3-C4 73°; C2-C3-C4-C5 -69°; O1-C2-N10-C11 -174°; C2-N10-C11-F12 75°,3.45

### C=C[C@@H](CC)OC(C)=N

conformer,shape,ΔE (kcal/mol)
1,C1-C2-C3-C4 112°; C2-C3-C4-C5 -70°; C2-C3-O6-C7 155°; C3-O6-C7-C8 180°,0.00
2,C1-C2-C3-C4 -125°; C2-C3-C4-C5 61°; C2-C3-O6-C7 154°; C3-O6-C7-C8 179°,0.20
3,C1-C2-C3-C4 3°; C2-C3-C4-C5 -178°; C2-C3-O6-C7 82°; C3-O6-C7-C8 179°,0.49
4,C1-C2-C3-C4 0°; C2-C3-C4-C5 -78°; C2-C3-O6-C7 152°; C3-O6-C7-C8 179°,1.28
5,C1-C2-C3-C4 21°; C2-C3-C4-C5 66°; C2-C3-O6-C7 153°; C3-O6-C7-C8 179°,1.37